Reaction enthalpies from bond strengths (calculated, gas phase, 298.15 K, bond dissociation enthalpies in kcal/mol, from a machine-learned potential, ±0.6 kcal/mol):

CP(C)C1CCC=C1c1ccncc1 + chlorine, ClCl -> hydrogen chloride, Cl + CP(CCl)C1CCC=C1c1ccncc1: ΔH -27.7 kcal/mol
  broken: H-C in CP(C)C1CCC=C1c1ccncc1 97.0, Cl-Cl in chlorine, ClCl 57.8
  formed: H-Cl in hydrogen chloride, Cl 103.0, C-Cl in CP(CCl)C1CCC=C1c1ccncc1 79.5